Isomers of C16H29F2NO5, calculated (isolated molecules, 298.15 K, machine-learned potential, ±0.3 kcal/mol)

isomer: relative enthalpy (kcal/mol)
CO[C@@H]1OC[C@@H](N)[C@H](O[C@H]([C@H]2O[C@@H]2C(C)(F)F)C(C)(C)C)[C@H]1OC: 0.8
CO[C@@H]1OC[C@@H](N)[C@@H](O[C@@H]([C@@H]2O[C@H]2C(C)(F)F)C(C)(C)C)[C@@H]1OC: 3.4
CO[C@@H]1OC[C@H](N)[C@@H](O[C@@H]([C@H]2O[C@@H]2C(C)(F)F)C(C)(C)C)[C@@H]1OC: 0.0